Computed bonds broken and formed (isolated molecules, 298.15 K, bond dissociation enthalpies in kcal/mol, from a machine-learned potential, ±0.6 kcal/mol)

N#CCCOS(=O)(=O)c1ccccc1 + hydrogen sulfide, S → O=S(=O)(OCS)c1ccccc1 + acetonitrile, CC#N: ΔH 3.6 kcal/mol
  broken: C-C in N#CCCOS(=O)(=O)c1ccccc1 83.3, S-H in hydrogen sulfide, S 90.9
  formed: C-S in O=S(=O)(OCS)c1ccccc1 74.3, C-H in acetonitrile, CC#N 96.3

O=S(=O)(OCOc1ccccc1)c1ccccc1 + water, O → phenol, Oc1ccccc1 + O=S(=O)(OCO)c1ccccc1: ΔH 2.5 kcal/mol
  broken: C-O in O=S(=O)(OCOc1ccccc1)c1ccccc1 102.2, O-H in water, O 118.6
  formed: C-O in phenol, Oc1ccccc1 111.3, O-H in O=S(=O)(OCO)c1ccccc1 107.0